Geometry, computed (isolated molecules, Å, at the energy minimum)

50
C18H26N2O3S
H -2.339 0.747 -1.572
H 0.207 -2.597 1.453
C 0.071 1.996 2.061
C -1.358 -1.524 -1.976
C 1.126 2.463 1.232
C -1.061 1.150 0.077
C -1.016 1.341 1.445
S -1.558 -3.370 -4.054
H -1.915 2.146 4.041
H 4.067 5.079 1.944
O -3.339 0.555 0.229
H 0.452 -0.993 0.767
C -0.951 1.691 4.277
N 0.092 2.166 3.405
C -0.015 -1.964 0.591
C 0.546 -2.575 -0.688
C 2.291 3.137 1.817
C 4.355 4.158 1.444
O 2.457 3.358 3.004
H -1.840 0.990 2.046
C 0.783 -2.196 -3.198
H 0.900 2.633 3.781
H 4.862 3.512 2.155
N -1.961 -1.069 -0.721
H 0.636 -1.440 -3.972
H 1.862 -2.308 -3.054
H -3.972 -0.100 -0.078
H -3.146 -2.589 -2.500
C 0.207 -3.510 -3.701
C -2.184 0.357 -0.561
H 1.838 2.672 -0.770
O 3.206 3.502 0.903
C -0.036 1.646 -0.736
H -1.064 0.606 4.222
H -1.988 -2.790 0.449
H 0.161 -3.591 -0.808
C 0.169 -1.704 -1.885
H 4.993 4.368 0.593
H -0.689 1.955 5.297
H 0.368 -4.320 -2.988
H 1.633 -2.656 -0.631
H -1.567 -0.760 -2.730
C -1.527 -1.798 0.471
H -1.937 -1.284 1.339
C -2.080 -2.796 -2.424
H -1.949 -3.603 -1.702
H 0.675 -3.801 -4.641
H 0.587 -0.713 -1.687
C 1.039 2.287 -0.155
H -0.089 1.534 -1.810
SMILES: CNc1cc([C@H](O)N2CCC[C@H]3CCSC[C@H]32)ccc1C(=O)OC

50
C18H26N2O3S
C -0.035 0.722 1.083
C -0.901 4.651 -2.142
C 1.152 -0.816 2.599
H 0.799 -2.890 2.311
C 0.014 -0.608 3.594
C -1.315 2.227 -2.195
H 3.069 -3.516 1.579
O -2.890 -0.019 -4.622
H -1.098 5.488 -2.806
H 2.675 0.098 0.641
H -0.351 2.944 -0.403
S 0.477 -0.973 5.297
H 1.586 -2.617 -0.189
H -4.372 0.700 -5.886
C -0.627 0.838 -0.312
H -0.285 0.438 3.628
H -1.828 3.491 -3.675
H -1.064 -1.264 -0.465
H 2.972 -2.122 4.310
H 0.175 4.605 -1.960
C 1.040 -2.666 5.050
H -2.121 -1.040 -2.692
H 1.409 -3.003 6.018
C -1.726 -0.171 -2.189
H 1.385 2.036 0.848
H 1.982 -0.157 2.901
C 2.375 -1.982 0.218
N -1.392 3.453 -2.768
H -1.399 4.846 -1.189
C -2.452 1.163 -4.159
C -1.142 -0.300 -0.946
C 1.856 -0.561 0.306
C -3.509 0.040 -5.909
H -0.852 -1.209 3.307
H 2.479 -3.762 3.901
N 0.722 -0.497 1.225
H 0.188 -3.293 4.777
H 3.650 -1.899 1.942
C -1.823 1.068 -2.836
C 2.775 -2.464 1.602
O -2.586 2.187 -4.805
C 2.123 -2.732 3.990
H -2.805 0.403 -6.653
O 0.671 1.896 1.476
H 3.224 -2.026 -0.466
H -0.874 0.682 1.774
H -3.811 -0.977 -6.131
C 1.652 -2.269 2.614
H 1.530 -0.216 -0.675
C -0.720 2.074 -0.924
SMILES: CNc1cc([C@H](O)N2CCC[C@H]3CCSC[C@@H]32)ccc1C(=O)OC

50
C18H26N2O3S
H 3.248 2.197 3.028
H -4.115 -5.716 -0.155
C -4.706 -4.918 -0.594
C -2.760 -1.295 -0.221
O -4.024 -3.666 -0.476
H 3.176 3.652 1.134
S 2.060 -0.473 2.977
C -2.833 -3.621 -1.092
H 1.334 -0.856 0.770
C 2.084 3.741 1.149
H -0.721 2.078 0.261
C 2.165 2.268 3.156
H 1.292 -3.797 -3.408
C 1.831 2.677 -1.084
H -5.638 -4.790 -0.056
H 2.106 4.785 -0.742
C 1.716 1.267 0.849
C -2.159 -2.323 -0.956
H 2.795 1.138 0.714
H -4.895 -5.149 -1.639
C -0.894 -2.101 -1.565
H 2.902 2.457 -1.103
H -2.637 0.723 0.495
C 1.590 3.944 -0.275
H -0.691 1.664 -2.472
C -0.908 0.159 -0.658
H 1.504 2.805 -2.111
H 1.005 -2.070 -3.632
H 0.523 4.180 -0.284
H 1.795 -2.653 -2.161
O -2.393 -4.584 -1.696
H 1.970 3.155 3.766
H 1.848 4.603 1.777
C 1.191 -0.028 1.461
C 1.020 -2.878 -2.897
C -0.285 1.538 -0.587
H 0.601 1.079 4.067
H 0.124 0.035 1.684
H 0.686 -0.637 -1.809
C -0.292 -0.837 -1.394
C -2.154 -0.063 -0.069
H -3.721 -1.487 0.232
H 2.169 0.934 4.860
C 1.678 1.033 3.893
H 0.439 2.610 1.944
H -0.745 -3.949 -2.350
C 1.516 2.474 1.787
N -0.268 -3.064 -2.283
N 1.181 1.492 -0.514
O -0.710 2.267 -1.723
SMILES: CNc1cc([C@H](O)N2CCC[C@@H]3CCSC[C@H]32)ccc1C(=O)OC

28
C10H15BrN2
H -2.502 -2.244 -0.801
N -0.721 -1.029 1.129
C -1.522 -2.693 -0.949
H 1.400 2.433 -2.845
H 0.878 -2.959 -2.286
Br -1.158 -0.882 3.835
H 1.693 -1.548 -1.601
C 1.141 2.341 -1.794
C 0.164 1.551 0.772
H 0.727 0.356 -2.204
H 0.213 3.037 2.914
C -0.638 -0.189 2.141
H -0.746 -1.089 -2.119
H 2.057 2.399 -1.198
N 0.420 1.101 -1.605
C -0.377 -0.623 -0.090
C -0.464 -1.631 -1.211
H 1.179 -2.860 -0.546
H 0.545 1.664 3.981
C -0.209 1.131 2.046
H 0.515 2.565 0.644
C 0.905 -2.284 -1.430
H -1.279 -3.260 -0.053
H -1.111 2.160 3.695
H -1.576 -3.377 -1.795
C 0.092 0.687 -0.321
C -0.135 2.053 3.224
H 0.509 3.189 -1.533
SMILES: CNc1cc(C)c(Br)nc1C(C)C

24
C9H11NO3
C 0.607 1.061 1.357
H -2.271 1.393 3.588
H 2.508 -0.586 -2.432
C -0.749 -0.370 -0.079
C 0.371 -0.469 -0.930
O -2.845 0.098 1.878
H 2.841 2.025 1.560
C -2.099 -1.751 -1.603
C -1.736 0.586 2.005
H -1.422 -2.604 -1.681
H -1.955 -1.120 -2.484
C -0.615 0.420 1.086
H 3.604 -0.369 -1.056
O -1.455 1.366 3.074
C 2.745 0.049 -1.581
C 1.569 0.166 -0.660
H 0.687 1.662 2.252
N -1.904 -1.024 -0.378
O 2.888 1.549 0.729
H -3.118 -2.128 -1.618
H -2.677 -0.861 0.244
C 1.678 0.939 0.506
H 3.046 1.031 -1.945
H 0.299 -1.063 -1.830
SMILES: CNc1cc(C)c(O)cc1C(=O)O

24
C8H13N3
C 1.198 -0.218 0.489
H -3.018 1.723 -0.846
N -3.041 1.230 -1.731
H 1.999 -2.571 -1.707
C 0.070 0.464 0.975
H 3.059 -1.768 -0.542
H 1.280 -0.044 3.417
H -2.484 -0.641 -2.464
C -1.183 -0.178 -0.834
C 1.106 -0.890 -0.717
H 0.928 1.594 3.992
N 0.110 1.183 2.142
H 2.115 1.352 2.719
C 2.291 -1.607 -1.295
H -0.804 1.421 2.484
N -1.099 0.474 0.331
C -0.116 -0.865 -1.394
H 2.729 -1.022 -2.104
C -2.531 -0.119 -1.509
H 2.126 -0.219 1.044
H -3.252 -0.650 -0.885
C 1.162 1.000 3.113
H -2.407 1.730 -2.342
H -0.236 -1.378 -2.339
SMILES: CNc1cc(C)cc(CN)n1